Conformers, calculated (isolated molecules, atoms numbered as in the SMILES, hydrogens last, from a machine-learned potential, ±0.1 kcal/mol)

N#CC(N)(C#N)COC(F)(F)F:

| conformer | shape | energy above the lowest (kcal/mol) |
| --- | --- | --- |
| 1 | C2-C3-N4-H13 -178°; C2-C3-C7-O8 178°; C3-C7-O8-C9 -180°; C7-O8-C9-F10 -61° | 0.00 |
| 2 | C2-C3-N4-H13 -51°; C2-C3-C7-O8 64°; C3-C7-O8-C9 180°; C7-O8-C9-F10 180° | 1.37 |
| 3 | C2-C3-N4-H13 -175°; C2-C3-C7-O8 -65°; C3-C7-O8-C9 177°; C7-O8-C9-F10 179° | 1.98 |
| 4 | C2-C3-N4-H13 -54°; C2-C3-C7-O8 -56°; C3-C7-O8-C9 -178°; C7-O8-C9-F10 60° | 2.62 |

N#C[C@](N)(C=O)CB(O)O:

| conformer | shape | energy above the lowest (kcal/mol) |
| --- | --- | --- |
| 1 | C2-C3-N4-H11 -76°; C2-C3-C5-O6 110°; C2-C3-C7-B8 -179°; C3-C7-B8-O9 28°; C7-B8-O9-H16 1°; hydrogen bond O9-H···N4 1.95 Å | 0.00 |
| 2 | C2-C3-N4-H11 -76°; C2-C3-C5-O6 110°; C2-C3-C7-B8 -180°; C3-C7-B8-O9 26°; C7-B8-O9-H16 2°; hydrogen bond O9-H···N4 1.96 Å | 3.26 |
| 3 | C2-C3-N4-H11 -51°; C2-C3-C5-O6 -12°; C2-C3-C7-B8 -61°; C3-C7-B8-O9 156°; C7-B8-O9-H16 -4°; hydrogen bond N4-H···O10 2.12 Å | 3.92 |

N#C[C@](N)(C=O)C[C@H]1CO1:

| conformer | shape | energy above the lowest (kcal/mol) |
| --- | --- | --- |
| 1 | C2-C3-N4-H11 31°; C2-C3-C5-O6 111°; C2-C3-C7-C8 174°; C3-C7-C8-C9 -143° | 0.00 |
| 2 | C2-C3-N4-H11 82°; C2-C3-C5-O6 -104°; C2-C3-C7-C8 -54°; C3-C7-C8-C9 -138°; hydrogen bond N4-H···O10 2.15 Å | 0.18 |
| 3 | C2-C3-N4-H11 -49°; C2-C3-C5-O6 136°; C2-C3-C7-C8 -58°; C3-C7-C8-C9 95° | 1.25 |
| 4 | C2-C3-N4-H11 -47°; C2-C3-C5-O6 -78°; C2-C3-C7-C8 -177°; C3-C7-C8-C9 -87°; hydrogen bond N4-H···O10 2.21 Å | 1.59 |

N#C[C@](N)(C=O)C[C@@H]1CO1:

| conformer | shape | energy above the lowest (kcal/mol) |
| --- | --- | --- |
| 1 | C2-C3-N4-H11 -86°; C2-C3-C5-O6 114°; C2-C3-C7-C8 52°; C3-C7-C8-C9 146° | 0.00 |
| 2 | C2-C3-N4-H11 -166°; C2-C3-C5-O6 140°; C2-C3-C7-C8 57°; C3-C7-C8-C9 141° | 0.16 |
| 3 | C2-C3-N4-H11 -147°; C2-C3-C5-O6 142°; C2-C3-C7-C8 54°; C3-C7-C8-C9 141° | 0.90 |
| 4 | C2-C3-N4-H11 160°; C2-C3-C5-O6 125°; C2-C3-C7-C8 172°; C3-C7-C8-C9 142°; hydrogen bond N4-H···O10 2.16 Å | 0.99 |
| 5 | C2-C3-N4-H11 -89°; C2-C3-C5-O6 115°; C2-C3-C7-C8 -71°; C3-C7-C8-C9 146° | 1.65 |

N#C[C@](N)(C=O)CS:

| conformer | shape | energy above the lowest (kcal/mol) |
| --- | --- | --- |
| 1 | C2-C3-N4-H9 34°; C2-C3-C5-O6 106°; C2-C3-C7-S8 170°; C3-C7-S8-H14 51° | 0.00 |
| 2 | C2-C3-N4-H9 72°; C2-C3-C5-O6 -17°; C2-C3-C7-S8 -67°; C3-C7-S8-H14 67° | 0.52 |
| 3 | C2-C3-N4-H9 44°; C2-C3-C5-O6 -111°; C2-C3-C7-S8 -173°; C3-C7-S8-H14 -74° | 1.09 |
| 4 | C2-C3-N4-H9 -88°; C2-C3-C5-O6 111°; C2-C3-C7-S8 54°; C3-C7-S8-H14 -67° | 1.19 |
| 5 | C2-C3-N4-H9 79°; C2-C3-C5-O6 154°; C2-C3-C7-S8 60°; C3-C7-S8-H14 -65° | 2.15 |